Calculated reaction energies (isolated molecules, 298.15 K, from a machine-learned potential, ±3 kJ/mol)

reaction,heat of reaction (kJ/mol)
NNC1CCCCO1 + ClCl (chlorine) = NNC1(Cl)CCCCO1 + Cl (hydrogen chloride),-153
NNC1CCCCO1 + ClCl (chlorine) = NNC1CCCC(Cl)O1 + Cl (hydrogen chloride),-143